**Bond lengths and angles of C#CCc1cccc(/C=C\OC)c1, calculated (isolated molecules, atoms numbered as in the SMILES, hydrogens last)**

bond	length (Å)
C1#C2	1.205
C2-C3	1.460
C3-C4	1.516
C4:C5	1.390
C5:C6	1.393
C6:C7	1.385
C7:C8	1.402
C8-C9	1.461
C9=C10	1.340
C10-O11	1.356
O11-C12	1.419
C8:C13	1.399
C13:C4	1.394

angle	value (degrees)
C1-C2-C3	179.8
C2-C3-C4	115.0
C3-C4-C5	122.4
C3-C4-C13	117.8
C5-C4-C13	119.8
C4-C5-C6	119.7
C5-C6-C7	120.4
C6-C7-C8	120.9
C7-C8-C9	118.1
C7-C8-C13	118.1
C9-C8-C13	123.8
C8-C9-C10	129.4
C9-C10-O11	124.2
C10-O11-C12	113.8